## Conformers of CCO[C@@H]1CCOC[C@H]2CCCC[C@@H]2C1, computed (isolated molecules, atoms numbered as in the SMILES, hydrogens last, from a machine-learned potential, ±0.4 kJ/mol)

conformer: shape, relative energy (kJ/mol)
1: C1-C2-O3-C4 179°; C2-O3-C4-C5 -83°; C8 on C9 equatorial; C15 on C14 equatorial, 0.00
2: C1-C2-O3-C4 169°; C2-O3-C4-C5 -169°; C8 on C9 equatorial; C15 on C14 equatorial, 0.49
3: C1-C2-O3-C4 -84°; C2-O3-C4-C5 -86°; C8 on C9 equatorial; C15 on C14 equatorial, 3.87